Bond lengths and angles, calculated (isolated molecules, atoms numbered as in the SMILES, hydrogens last):

**O=[N+]([O-])c1ccc([C@@H]2CCC=C[C@@H]2Br)cc1**

bond: length (Å)
- O1=N2: 1.222
- N2-O3: 1.223
- N2-C4: 1.467
- C4:C5: 1.385
- C5:C6: 1.389
- C6:C7: 1.394
- C7-C8: 1.507
- C8-C9: 1.524
- C9-C10: 1.524
- C10-C11: 1.500
- C11=C12: 1.336
- C12-C13: 1.489
- C13-Br14: 1.978
- C7:C15: 1.397
- C15:C16: 1.386
- C16:C4: 1.386
- C13-C8: 1.530

angle: value (degrees)
- O1-N2-O3: 124.7
- O1-N2-C4: 117.6
- O3-N2-C4: 117.6
- N2-C4-C5: 119.0
- N2-C4-C16: 118.9
- C5-C4-C16: 122.2
- C4-C5-C6: 118.6
- C5-C6-C7: 120.9
- C6-C7-C8: 122.2
- C6-C7-C15: 118.8
- C8-C7-C15: 119.0
- C7-C8-C9: 115.5
- C7-C8-C13: 112.5
- C9-C8-C13: 109.8

**O=[N+]([O-])c1ccc([C@@H]2CCC=C[C@@H]2Cl)cc1**

bond: length (Å)
- O1=N2: 1.222
- N2-O3: 1.222
- N2-C4: 1.467
- C4:C5: 1.386
- C5:C6: 1.387
- C6:C7: 1.396
- C7-C8: 1.507
- C8-C9: 1.525
- C9-C10: 1.524
- C10-C11: 1.500
- C11=C12: 1.334
- C12-C13: 1.494
- C13-Cl14: 1.811
- C7:C15: 1.395
- C15:C16: 1.389
- C16:C4: 1.385
- C13-C8: 1.532

angle: value (degrees)
- O1-N2-O3: 124.7
- O1-N2-C4: 117.6
- O3-N2-C4: 117.7
- N2-C4-C5: 118.9
- N2-C4-C16: 119.0
- C5-C4-C16: 122.2
- C4-C5-C6: 118.2
- C5-C6-C7: 121.3
- C6-C7-C8: 119.0
- C6-C7-C15: 118.8
- C8-C7-C15: 122.2
- C7-C8-C9: 115.4
- C7-C8-C13: 112.1
- C9-C8-C13: 109.7

**O=[N+]([O-])c1ccc([C@@H]2CCC=C[C@H]2Cl)cc1**

bond: length (Å)
- O1=N2: 1.222
- N2-O3: 1.222
- N2-C4: 1.467
- C4:C5: 1.386
- C5:C6: 1.387
- C6:C7: 1.397
- C7-C8: 1.506
- C8-C9: 1.532
- C9-C10: 1.523
- C10-C11: 1.499
- C11=C12: 1.334
- C12-C13: 1.497
- C13-Cl14: 1.802
- C7:C15: 1.394
- C15:C16: 1.389
- C16:C4: 1.385
- C13-C8: 1.527

angle: value (degrees)
- O1-N2-O3: 124.7
- O1-N2-C4: 117.6
- O3-N2-C4: 117.6
- N2-C4-C5: 118.9
- N2-C4-C16: 118.9
- C5-C4-C16: 122.2
- C4-C5-C6: 118.4
- C5-C6-C7: 121.0
- C6-C7-C8: 120.8
- C6-C7-C15: 118.8
- C8-C7-C15: 120.4
- C7-C8-C9: 112.6
- C7-C8-C13: 112.0
- C9-C8-C13: 108.7

**OB(O)[C@@H]1C=CCC[C@@H]1CF**

bond: length (Å)
- O1-B2: 1.362
- B2-O3: 1.363
- B2-C4: 1.591
- C4-C5: 1.505
- C5=C6: 1.337
- C6-C7: 1.501
- C7-C8: 1.525
- C8-C9: 1.525
- C9-C10: 1.512
- C10-F11: 1.392
- C9-C4: 1.543

angle: value (degrees)
- O1-B2-O3: 118.4
- O1-B2-C4: 119.0
- O3-B2-C4: 122.6
- B2-C4-C5: 110.2
- B2-C4-C9: 113.1
- C5-C4-C9: 109.6
- C4-C5-C6: 123.9
- C5-C6-C7: 123.5
- C6-C7-C8: 112.1
- C7-C8-C9: 110.9
- C8-C9-C10: 111.7
- C8-C9-C4: 110.3
- C10-C9-C4: 112.1
- C9-C10-F11: 109.2

**OB(O)[C@@H]1CCC=C[C@H]1Cl**

bond: length (Å)
- O1-B2: 1.363
- B2-O3: 1.361
- B2-C4: 1.589
- C4-C5: 1.534
- C5-C6: 1.522
- C6-C7: 1.498
- C7=C8: 1.334
- C8-C9: 1.496
- C9-Cl10: 1.822
- C9-C4: 1.527

angle: value (degrees)
- O1-B2-O3: 117.7
- O1-B2-C4: 117.6
- O3-B2-C4: 124.7
- B2-C4-C5: 112.4
- B2-C4-C9: 114.4
- C5-C4-C9: 108.4
- C4-C5-C6: 111.4
- C5-C6-C7: 111.5
- C6-C7-C8: 123.3
- C7-C8-C9: 122.7
- C8-C9-Cl10: 107.4
- C8-C9-C4: 113.6
- Cl10-C9-C4: 110.2